## Effects of one substituent, computed (isolated molecules, 298.15 K, machine-learned potential, ±2 kJ/mol)

### Bond dissociation enthalpy

substituent     molecule             product                       bond dissociation enthalpy (kJ/mol)
methoxy         COCCOCOCOC           COCC[O] + [CH2]OCOC           368.7
H               COCCOCOC             COCC[O] + [CH2]OC             370.6
4-fluorophenyl  COCCOCOCc1ccc(F)cc1  COCC[O] + [CH2]OCc1ccc(F)cc1  371.9
difluoromethyl  COCCOCOCC(F)F        COCC[O] + [CH2]OCC(F)F        373.1
chloro          COCCOCOCCl           COCC[O] + [CH2]OCCl           374.9
carboxy         COCCOCOCC(=O)O       COCC[O] + [CH2]OCC(=O)O       376.1

substituent                molecule                         product                                  bond dissociation enthalpy (kJ/mol)
H                          OC(O)CC1CC1                      [O]C(O)CC1CC1 + [H]                      442.1
fluoromethyl               OC(O)(CF)CC1CC1                  [O]C(O)(CF)CC1CC1 + [H]                  448.8
methyl                     CC(O)(O)CC1CC1                   CC([O])(O)CC1CC1 + [H]                   449.3
cyclopropyl                OC(O)(CC1CC1)C1CC1               [O]C(O)(CC1CC1)C1CC1 + [H]               450.7
4-(trifluoromethyl)phenyl  OC(O)(CC1CC1)c1ccc(C(F)(F)F)cc1  [O]C(O)(CC1CC1)c1ccc(C(F)(F)F)cc1 + [H]  452.2
acetoxy                    CC(=O)OC(O)(O)CC1CC1             CC(=O)OC([O])(O)CC1CC1 + [H]             463.3

### Deprotonation enthalpy

substituent        molecule                          product                               deprotonation enthalpy (kJ/mol)
4-cyanophenyl      CC(C)(C)C(=O)CC(=O)c1ccc(C#N)cc1  CC(C)(C)C(=O)[CH-]C(=O)c1ccc(C#N)cc1  1379.4
hydroxymethyl      CC(C)(C)C(=O)CC(=O)CO             CC(C)(C)C(=O)[CH-]C(=O)CO             1388.4
dimethylphosphino  CP(C)C(=O)CC(=O)C(C)(C)C          CP(C)C(=O)[CH-]C(=O)C(C)(C)C          1403.6
methylthio         CSC(=O)CC(=O)C(C)(C)C             CSC(=O)[CH-]C(=O)C(C)(C)C             1408.3
H                  CC(C)(C)C(=O)CC=O                 CC(C)(C)C(=O)[CH-]C=O                 1413.9
methoxy            COC(=O)CC(=O)C(C)(C)C             COC(=O)[CH-]C(=O)C(C)(C)C             1437.6